# Conformers of CN(C)[C@@H](CBr)C(=O)O (calculated, isolated molecules, atoms numbered as in the SMILES, hydrogens last, ±0.4 kJ/mol)

{"conformer": "1", "shape": "C1-N2-C4-C5 95°; N2-C4-C5-Br6 -66°; N2-C4-C7-O8 -164°; C4-C7-O9-H19 -4°; hydrogen bond O9-H···N2 1.86 Å", "energy_above_the_lowest_kj_per_mol": 0.00}
{"conformer": "2", "shape": "C1-N2-C4-C5 164°; N2-C4-C5-Br6 -169°; N2-C4-C7-O8 -82°; C4-C7-O9-H19 -177°", "energy_above_the_lowest_kj_per_mol": 4.40}
{"conformer": "3", "shape": "C1-N2-C4-C5 161°; N2-C4-C5-Br6 -171°; N2-C4-C7-O8 85°; C4-C7-O9-H19 177°", "energy_above_the_lowest_kj_per_mol": 7.10}
{"conformer": "4", "shape": "C1-N2-C4-C5 40°; N2-C4-C5-Br6 -85°; N2-C4-C7-O8 159°; C4-C7-O9-H19 5°; hydrogen bond O9-H···N2 1.91 Å", "energy_above_the_lowest_kj_per_mol": 9.55}
{"conformer": "5", "shape": "C1-N2-C4-C5 -63°; N2-C4-C5-Br6 89°; N2-C4-C7-O8 -9°; C4-C7-O9-H19 178°", "energy_above_the_lowest_kj_per_mol": 12.79}